Computed reaction enthalpies from bond strengths (isolated molecules, 298.15 K, bond dissociation enthalpies in kJ/mol, ±1.8 kJ/mol)

S=CCCl + OO -> OC(=S)CCl + O: ΔH -331.7 kJ/mol
  broken: C-H in S=CCCl 388.9, O-O in OO 209.5
  formed: C-O in OC(=S)CCl 433.7, H-O in O 496.4